**Calculated geometry and vibrations (gas phase, Å, at the energy minimum)**

COCc1cccnc1SC, C8H11NOS:

22
COCc1cccnc1SC
S -1.2782 0.1073 1.8607
H -2.5523 0.3578 -3.0945
H -1.7398 -0.1985 -0.9298
C 2.5811 -0.7786 -0.2292
H -0.0398 0.2989 3.9090
H -1.4101 1.1192 -4.2248
C 0.3072 -0.0285 -0.3442
H 3.5295 -1.0022 -0.6944
C -0.8908 0.4813 -1.0865
H -1.1896 1.4591 -0.6841
C -0.8593 -0.3173 3.5545
C 1.5057 -0.3035 -0.9772
H -1.7580 -0.1214 4.1345
H 1.5861 -0.1450 -2.0420
C -1.7100 1.0499 -3.1837
C 2.4078 -0.9604 1.1302
C 0.2429 -0.2467 1.0448
O -0.5948 0.5867 -2.4565
H -2.0270 2.0361 -2.8322
H -0.5847 -1.3645 3.6276
N 1.2590 -0.7005 1.7687
H 3.2150 -1.3294 1.7491

Frequencies (harmonic, cm-1): 56, 80, 86, 119, 136, 174, 207, 234, 258, 282, 338, 440, 442, 478, 526, 615, 724, 752, 754, 802, 847, 964, 983, 990, 992, 1008, 1048, 1078, 1102, 1156, 1168, 1189, 1208, 1242, 1273, 1287, 1298, 1358, 1400, 1451, 1463, 1478, 1483, 1487, 1501, 1507, 1522, 1612, 1632, 2964, 2992, 2999, 3057, 3063, 3145, 3160, 3169, 3178, 3207, 3222
Zero-point energy: 112.1 kcal/mol
Entropy at 298.15 K (vibrations below 60 cm^-1 counted as 60): 446.8 J/(mol K)
Rotational constants (GHz): 1.312, 0.722, 0.470

COCc1ncccc1-c1ccc(Cl)cc1, C13H12ClNO:

28
COCc1ncccc1-c1ccc(Cl)cc1
C 3.8003 0.5686 0.0168
C 3.4993 -0.5237 0.8185
H -1.6685 -0.9676 -2.2685
H -2.2576 -1.3156 3.3868
O -1.1350 1.0159 -2.0480
C 1.4653 0.9979 -0.3265
C 2.7941 1.3326 -0.5575
C -2.4882 1.4300 -2.0778
H 0.0432 -0.6082 -1.9336
N -2.5178 -0.9671 0.0548
C 2.1680 -0.8471 1.0442
H -2.4925 2.4484 -2.4550
H 0.6801 1.5897 -0.7752
H 0.0889 -0.6385 2.8752
H 1.9295 -1.7082 1.6540
C -0.9832 -0.3474 -1.6853
C -2.8477 -1.2068 1.3239
H -2.9431 1.4046 -1.0866
C -1.9457 -1.1073 2.3739
C -0.6434 -0.7352 2.0848
H -3.8747 -1.4977 1.5020
H 4.2949 -1.1123 1.2502
H -3.0739 0.7907 -2.7432
C 1.1341 -0.0965 0.4766
C -1.2601 -0.5979 -0.2242
C -0.2714 -0.4642 0.7671
H 3.0490 2.1806 -1.1755
Cl 5.4562 0.9824 -0.2718

Frequencies (harmonic, cm-1): 51, 56, 67, 79, 107, 124, 175, 209, 237, 245, 302, 337, 377, 410, 419, 449, 485, 521, 527, 570, 625, 645, 671, 733, 754, 798, 817, 846, 862, 875, 936, 967, 973, 995, 1001, 1002, 1022, 1040, 1093, 1119, 1125, 1130, 1152, 1186, 1205, 1210, 1216, 1270, 1278, 1293, 1322, 1335, 1339, 1399, 1425, 1473, 1479, 1486, 1496, 1498, 1516, 1536, 1602, 1619, 1631, 1646, 3015, 3036, 3083, 3119, 3142, 3176, 3182, 3186, 3200, 3210, 3213, 3214
Zero-point energy: 138.9 kcal/mol
Entropy at 298.15 K (vibrations below 60 cm^-1 counted as 60): 500.5 J/(mol K)
Rotational constants (GHz): 0.921, 0.260, 0.211

COCc1ncccc1-c1ccccc1, C13H13NO:

28
COCc1ncccc1-c1ccccc1
C -0.8001 -1.4155 1.1222
C -0.4862 0.6760 -3.5518
C 0.9146 0.0184 -0.1157
H -2.4125 1.4774 -4.0596
H -1.3686 -1.4957 3.6680
C -1.3073 0.9046 -0.9031
H -2.1446 0.1066 3.6841
H 1.3423 -0.1081 -2.7531
C 3.1379 0.1235 0.8041
H -3.1350 1.6821 -1.7005
N 1.4629 -1.1908 1.8960
O -1.6773 -0.5642 1.8429
C 2.2279 0.4869 -0.1748
C 2.7063 -0.7162 1.8211
C 0.3650 0.2948 -2.5224
H 3.3829 -1.0287 2.6060
H -0.3943 -0.0409 3.3996
C -1.7499 1.1777 -3.2602
H -1.6295 0.9903 0.1249
C -2.1554 1.2900 -1.9352
H -1.2699 -1.5741 0.1541
C -1.3690 -0.4975 3.2223
H -0.1647 0.5768 -4.5790
H 2.5204 1.1445 -0.9823
H 4.1569 0.4810 0.7829
C 0.5793 -0.8300 0.9547
H -0.6978 -2.3718 1.6415
C -0.0345 0.4028 -1.1867

Frequencies (harmonic, cm-1): 52, 67, 82, 90, 116, 135, 211, 247, 271, 302, 376, 390, 414, 447, 509, 524, 573, 621, 630, 634, 715, 724, 772, 797, 826, 867, 876, 934, 945, 968, 995, 997, 1001, 1012, 1015, 1026, 1059, 1093, 1103, 1128, 1151, 1174, 1186, 1207, 1211, 1216, 1270, 1278, 1305, 1328, 1339, 1363, 1399, 1459, 1479, 1483, 1490, 1496, 1498, 1516, 1538, 1608, 1628, 1632, 1653, 3014, 3035, 3082, 3120, 3141, 3174, 3176, 3184, 3186, 3194, 3204, 3209, 3210
Zero-point energy: 144.9 kcal/mol
Entropy at 298.15 K (vibrations below 60 cm^-1 counted as 60): 471.8 J/(mol K)
Rotational constants (GHz): 0.933, 0.482, 0.340

COCc1ncccc1C1CCC1, C11H15NO:

28
COCc1ncccc1C1CCC1
C -0.9356 -1.0586 -2.1955
C -0.0441 -0.6921 0.2512
H 0.5951 -1.9937 3.7894
N 0.3698 -0.3312 2.6016
H 0.3250 -3.6222 1.9264
H -0.1002 -2.7436 -0.3683
H -1.1062 0.6859 -3.5052
H -0.8766 1.9835 0.9578
C 0.2656 -2.5598 1.7400
H -1.6368 -1.7612 -1.7439
H -2.3117 0.6253 -0.6881
C 0.1456 0.1378 1.3706
C 0.0305 -2.0645 0.4635
C -1.4797 0.8444 -1.3589
H 2.5706 2.4203 1.6112
H 2.9662 2.4070 -0.1240
C 0.4187 -1.6547 2.7770
H -0.2683 -1.5971 -2.8655
C -1.6840 0.1778 -2.7352
C -0.3080 -0.1432 -1.1191
H -2.7031 0.0378 -3.0863
C 0.1145 1.6439 1.2552
C 2.3541 1.9496 0.6480
H 0.6017 0.3126 -1.5132
H 2.5976 0.8859 0.7190
H 0.3460 2.0520 2.2425
H -1.2524 1.9066 -1.3312
O 1.0054 2.1515 0.2808

Frequencies (harmonic, cm-1): 51, 67, 82, 98, 140, 171, 190, 237, 265, 328, 356, 425, 439, 462, 526, 570, 630, 656, 731, 776, 798, 816, 853, 905, 931, 944, 951, 962, 968, 995, 1015, 1024, 1043, 1092, 1128, 1139, 1148, 1186, 1194, 1206, 1220, 1248, 1250, 1259, 1265, 1271, 1277, 1284, 1290, 1332, 1371, 1392, 1471, 1477, 1485, 1490, 1492, 1498, 1501, 1516, 1519, 1615, 1634, 3002, 3035, 3052, 3053, 3061, 3066, 3071, 3106, 3114, 3127, 3138, 3138, 3176, 3185, 3208
Zero-point energy: 151.8 kcal/mol
Entropy at 298.15 K (vibrations below 60 cm^-1 counted as 60): 457.0 J/(mol K)
Rotational constants (GHz): 1.001, 0.738, 0.488